Reaction enthalpies from bond strengths, calculated (isolated molecules, 298.15 K, bond dissociation enthalpies in kcal/mol, ±0.6 kcal/mol)

O=CCCCCC1CC1 + ammonia (N) → NCCCC=O + methylcyclopropane (CC1CC1)
Broken: C-C in O=CCCCCC1CC1 86.3, N-H in ammonia (N) 107.2
Formed: C-N in NCCCC=O 86.3, C-H in methylcyclopropane (CC1CC1) 98.5
ΔH = 193.5 - 184.8 = 8.7 kcal/mol

O=CCCCCCc1ccccc1 + hydrogen peroxide (OO) → water (O) + O=C(O)CCCCCc1ccccc1
Broken: H-C in O=CCCCCCc1ccccc1 89.4, O-O in hydrogen peroxide (OO) 50.1
Formed: H-O in water (O) 118.6, C-O in O=C(O)CCCCCc1ccccc1 109.8
ΔH = 139.5 - 228.4 = -88.9 kcal/mol